## Bonds broken and formed, computed (isolated molecules, 298.15 K, bond dissociation enthalpies in kJ/mol, from a machine-learned potential, ±2 kJ/mol)

Nc1nc(C(=O)O)c[nH]1 + hydrogen fluoride (F) → NF + O=C(O)c1c[nH]cn1
Broken: N-C in Nc1nc(C(=O)O)c[nH]1 467.1, F-H in hydrogen fluoride (F) 570.3
Formed: N-F in NF 291.8, C-H in O=C(O)c1c[nH]cn1 493.8
ΔH = 1037.4 - 785.6 = 251.8 kJ/mol

N#CCCC(F)c1ccc(N)cc1 + hydrogen chloride (Cl) → N#CCC(Cl)C(F)c1ccc(N)cc1 + hydrogen ([H][H])
Broken: C-H in N#CCCC(F)c1ccc(N)cc1 425.8, Cl-H in hydrogen chloride (Cl) 431.1
Formed: C-Cl in N#CCC(Cl)C(F)c1ccc(N)cc1 352.8, H-H in hydrogen ([H][H]) 435.4
ΔH = 856.9 - 788.2 = 68.7 kJ/mol